Conformers (calculated, gas phase, atoms numbered as in the SMILES, hydrogens last, machine-learned potential, ±0.1 kcal/mol):

**CC#CC[C@H](O)[C@H](O)c1ccc(Cl)cc1**

conformer,shape,relative energy (kcal/mol)
1,C3-C4-C5-O6 -53°; C4-C5-O6-H22 44°; C4-C5-C7-O8 64°; C5-C7-O8-H24 47°; C5-C7-C9-C10 108°; hydrogen bond O8-H···O6 2.19 Å,0.00
2,C3-C4-C5-O6 -178°; C4-C5-O6-H22 -176°; C4-C5-C7-O8 176°; C5-C7-O8-H24 -173°; C5-C7-C9-C10 -101°,1.21
3,C3-C4-C5-O6 46°; C4-C5-O6-H22 -43°; C4-C5-C7-O8 179°; C5-C7-O8-H24 -36°; C5-C7-C9-C10 -95°; hydrogen bond O8-H···O6 2.14 Å,1.48
4,C3-C4-C5-O6 -164°; C4-C5-O6-H22 52°; C4-C5-C7-O8 63°; C5-C7-O8-H24 48°; C5-C7-C9-C10 -72°; hydrogen bond O8-H···O6 2.18 Å,2.28
5,C3-C4-C5-O6 -57°; C4-C5-O6-H22 50°; C4-C5-C7-O8 -55°; C5-C7-O8-H24 -174°; C5-C7-C9-C10 -96°,2.28

**CC#CC[C@H](O)[C@@H](O)c1ccc(Cl)cc1**

conformer,shape,relative energy (kcal/mol)
1,C3-C4-C5-O6 58°; C4-C5-O6-H22 -46°; C4-C5-C7-O8 177°; C5-C7-O8-H24 -40°; C5-C7-C9-C10 -83°; hydrogen bond O8-H···O6 2.15 Å,0.00
2,C3-C4-C5-O6 -164°; C4-C5-O6-H22 -169°; C4-C5-C7-O8 175°; C5-C7-O8-H24 -180°; C5-C7-C9-C10 -70°; hydrogen bond O6-H···O8 2.16 Å,1.31
3,C3-C4-C5-O6 68°; C4-C5-O6-H22 -169°; C4-C5-C7-O8 177°; C5-C7-O8-H24 -172°; C5-C7-C9-C10 -78°; hydrogen bond O6-H···O8 2.17 Å,1.34
4,C3-C4-C5-O6 -175°; C4-C5-O6-H22 171°; C4-C5-C7-O8 64°; C5-C7-O8-H24 37°; C5-C7-C9-C10 -106°; hydrogen bond O8-H···O6 2.19 Å,1.74
5,C3-C4-C5-O6 63°; C4-C5-O6-H22 66°; C4-C5-C7-O8 178°; C5-C7-O8-H24 -46°; C5-C7-C9-C10 94°; hydrogen bond O8-H···O6 2.15 Å,2.28

**C[C@H](/C=N\O)c1cccnn1**

conformer,shape,relative energy (kcal/mol)
1,C1-C2-C3-N4 86°; C3-N4-O5-H17 179°; C1-C2-C6-C7 -115°,0.00
2,C1-C2-C3-N4 150°; C3-N4-O5-H17 -178°; C1-C2-C6-C7 -139°,0.03
3,C1-C2-C3-N4 78°; C3-N4-O5-H17 177°; C1-C2-C6-C7 64°,1.39
4,C1-C2-C3-N4 -41°; C3-N4-O5-H17 177°; C1-C2-C6-C7 66°,2.59
5,C1-C2-C3-N4 -73°; C3-N4-O5-H17 180°; C1-C2-C6-C7 164°,2.93

**C/C(=C/[C@]1(C(N)=O)[C@H]2CCCN[C@H]21)[C@H]1CCS1**

conformer,shape,relative energy (kcal/mol)
1,C2-C3-C4-C5 -95°; C3-C4-C5-N6 113°; C4-C5-N6-H22 173°; C1-C2-C14-C15 -37°; hydrogen bond N6-H···N12 2.06 Å,0.00
2,C2-C3-C4-C5 -83°; C3-C4-C5-N6 -78°; C4-C5-N6-H22 169°; C1-C2-C14-C15 -41°; hydrogen bond N12-H···O7 2.19 Å,0.40
3,C2-C3-C4-C5 -77°; C3-C4-C5-N6 -78°; C4-C5-N6-H22 169°; C1-C2-C14-C15 -51°; hydrogen bond N12-H···O7 2.20 Å,0.83
4,C2-C3-C4-C5 92°; C3-C4-C5-N6 -84°; C4-C5-N6-H22 10°; C1-C2-C14-C15 -40°; hydrogen bond N12-H···O7 2.17 Å,1.30
5,C2-C3-C4-C5 95°; C3-C4-C5-N6 -82°; C4-C5-N6-H22 14°; C1-C2-C14-C15 -36°,2.01

**C/C(=C/[C@@]1(C(N)=O)[C@H]2CCCN[C@H]21)[C@H]1CCS1**

conformer,shape,relative energy (kcal/mol)
1,C2-C3-C4-C5 -71°; C3-C4-C5-N6 -3°; C4-C5-N6-H22 -9°; C1-C2-C14-C15 -56°,0.00
2,C2-C3-C4-C5 -75°; C3-C4-C5-N6 0°; C4-C5-N6-H22 -171°; C1-C2-C14-C15 -58°,2.11
3,C2-C3-C4-C5 -79°; C3-C4-C5-N6 2°; C4-C5-N6-H22 -5°; C1-C2-C14-C15 -46°,3.40
4,C2-C3-C4-C5 78°; C3-C4-C5-N6 -3°; C4-C5-N6-H22 -175°; C1-C2-C14-C15 -40°,3.50
5,C2-C3-C4-C5 -88°; C3-C4-C5-N6 -2°; C4-C5-N6-H22 175°; C1-C2-C14-C15 -160°,4.99

**C/C(=C/[C@@]1(C(N)=O)[C@H]2CCCN[C@H]21)[C@@H]1CCS1**

conformer,shape,relative energy (kcal/mol)
1,C2-C3-C4-C5 -68°; C3-C4-C5-N6 -6°; C4-C5-N6-H22 177°; C1-C2-C14-C15 39°,0.00
2,C2-C3-C4-C5 -70°; C3-C4-C5-N6 -5°; C4-C5-N6-H22 6°; C1-C2-C14-C15 41°,1.42
3,C2-C3-C4-C5 -76°; C3-C4-C5-N6 -6°; C4-C5-N6-H22 14°; C1-C2-C14-C15 42°,1.76
4,C2-C3-C4-C5 -78°; C3-C4-C5-N6 -3°; C4-C5-N6-H22 11°; C1-C2-C14-C15 41°,3.45